**Bond lengths and angles of CC(=O)Oc1nc2ccc(C#N)cc2[nH]1, calculated (gas phase, atoms numbered as in the SMILES, hydrogens last)**

bond: length (Å)
C1-C2: 1.493
C2=O3: 1.201
C2-O4: 1.366
O4-C5: 1.357
C5:N6: 1.297
N6:C7: 1.385
C7:C8: 1.394
C8:C9: 1.383
C9:C10: 1.409
C10-C11: 1.434
C11#N12: 1.159
C10:C13: 1.394
C13:C14: 1.385
C14:N15: 1.381
N15:C5: 1.362
C14:C7: 1.407

angle: value (degrees)
C1-C2-O3: 126.3
C1-C2-O4: 109.5
O3-C2-O4: 124.1
C2-O4-C5: 122.3
O4-C5-N6: 120.2
O4-C5-N15: 124.3
N6-C5-N15: 115.5
C5-N6-C7: 103.5
N6-C7-C8: 129.3
N6-C7-C14: 110.5
C8-C7-C14: 120.1
C7-C8-C9: 117.9
C8-C9-C10: 121.1
C9-C10-C11: 119.1